Computed reaction enthalpies from bond strengths (isolated molecules, 298.15 K, bond dissociation enthalpies in kJ/mol, from a machine-learned potential, ±3 kJ/mol)

OCc1cccc(C=CCC(F)(F)F)c1 + N → NCc1cccc(C=CCC(F)(F)F)c1 + O; broken C-O in OCc1cccc(C=CCC(F)(F)F)c1 340, N-H in N 449; formed C-N in NCc1cccc(C=CCC(F)(F)F)c1 306, O-H in O 496; ΔH 789 - 802 = -13 kJ/mol